**Computed conformers (isolated molecules, atoms numbered as in the SMILES, hydrogens last, ±0.4 kJ/mol)**

**CC(C)c1n[nH]c2c1C[C@H]2O[C@@H]1C[C@@](C(F)F)(S(C)(=O)=O)CS1**

{"conformer": "1", "shape": "C1-C2-C4-N5 -114°; C9-C10-O11-C12 -93°; C10-O11-C12-C13 -173°; C13-C14-C15-F16 172°; C13-C14-S18-C19 -83°", "energy_above_the_lowest_kj_per_mol": 0.0}
{"conformer": "2", "shape": "C1-C2-C4-N5 33°; C9-C10-O11-C12 168°; C10-O11-C12-C13 -174°; C13-C14-C15-F16 -179°; C13-C14-S18-C19 -176°", "energy_above_the_lowest_kj_per_mol": 1.9}
{"conformer": "3", "shape": "C1-C2-C4-N5 -110°; C9-C10-O11-C12 167°; C10-O11-C12-C13 -176°; C13-C14-C15-F16 47°; C13-C14-S18-C19 -55°", "energy_above_the_lowest_kj_per_mol": 1.9}
{"conformer": "4", "shape": "C1-C2-C4-N5 -126°; C9-C10-O11-C12 61°; C10-O11-C12-C13 -166°; C13-C14-C15-F16 58°; C13-C14-S18-C19 -52°", "energy_above_the_lowest_kj_per_mol": 3.5}
{"conformer": "5", "shape": "C1-C2-C4-N5 41°; C9-C10-O11-C12 -92°; C10-O11-C12-C13 -171°; C13-C14-C15-F16 172°; C13-C14-S18-C19 -81°", "energy_above_the_lowest_kj_per_mol": 3.6}

**Clc1ccc(C=C=Cc2cccs2)cc1**

{"conformer": "1", "shape": "C4-C5-C6-C7 -180°; C7-C8-C9-C10 -178°", "energy_above_the_lowest_kj_per_mol": 0.0}
{"conformer": "2", "shape": "C4-C5-C6-C7 -6°; C7-C8-C9-C10 177°", "energy_above_the_lowest_kj_per_mol": 0.0}
{"conformer": "3", "shape": "C4-C5-C6-C7 -176°; C7-C8-C9-C10 6°", "energy_above_the_lowest_kj_per_mol": 3.7}

**CC(=O)N/C=C/C(=O)CC(C)C**

{"conformer": "1", "shape": "C1-C2-N4-C5 -179°; C2-N4-C5-C6 -179°; C5-C6-C7-O8 -178°; C6-C7-C9-C10 172°; C7-C9-C10-C11 -70°", "energy_above_the_lowest_kj_per_mol": 0.0}
{"conformer": "2", "shape": "C1-C2-N4-C5 0°; C2-N4-C5-C6 180°; C5-C6-C7-O8 1°; C6-C7-C9-C10 -171°; C7-C9-C10-C11 -167°", "energy_above_the_lowest_kj_per_mol": 1.7}
{"conformer": "3", "shape": "C1-C2-N4-C5 177°; C2-N4-C5-C6 180°; C5-C6-C7-O8 -1°; C6-C7-C9-C10 171°; C7-C9-C10-C11 -70°", "energy_above_the_lowest_kj_per_mol": 3.0}
{"conformer": "4", "shape": "C1-C2-N4-C5 0°; C2-N4-C5-C6 180°; C5-C6-C7-O8 -2°; C6-C7-C9-C10 -72°; C7-C9-C10-C11 176°", "energy_above_the_lowest_kj_per_mol": 3.3}
{"conformer": "5", "shape": "C1-C2-N4-C5 179°; C2-N4-C5-C6 1°; C5-C6-C7-O8 0°; C6-C7-C9-C10 -171°; C7-C9-C10-C11 70°", "energy_above_the_lowest_kj_per_mol": 4.5}

**CC(=O)N/C=C\C(=O)CC(C)C**

{"conformer": "1", "shape": "C1-C2-N4-C5 178°; C2-N4-C5-C6 180°; C5-C6-C7-O8 0°; C6-C7-C9-C10 164°; C7-C9-C10-C11 -68°; hydrogen bond N4-H···O8 1.92 Å", "energy_above_the_lowest_kj_per_mol": 0.0}
{"conformer": "2", "shape": "C1-C2-N4-C5 178°; C2-N4-C5-C6 180°; C5-C6-C7-O8 1°; C6-C7-C9-C10 70°; C7-C9-C10-C11 60°; hydrogen bond N4-H···O8 1.91 Å", "energy_above_the_lowest_kj_per_mol": 0.8}
{"conformer": "3", "shape": "C1-C2-N4-C5 -178°; C2-N4-C5-C6 -179°; C5-C6-C7-O8 0°; C6-C7-C9-C10 93°; C7-C9-C10-C11 62°; hydrogen bond N4-H···O8 1.90 Å", "energy_above_the_lowest_kj_per_mol": 5.1}
{"conformer": "4", "shape": "C1-C2-N4-C5 178°; C2-N4-C5-C6 179°; C5-C6-C7-O8 1°; C6-C7-C9-C10 95°; C7-C9-C10-C11 -60°; hydrogen bond N4-H···O8 1.90 Å", "energy_above_the_lowest_kj_per_mol": 5.3}
{"conformer": "5", "shape": "C1-C2-N4-C5 -179°; C2-N4-C5-C6 -179°; C5-C6-C7-O8 -1°; C6-C7-C9-C10 177°; C7-C9-C10-C11 64°; hydrogen bond N4-H···O8 1.92 Å", "energy_above_the_lowest_kj_per_mol": 6.3}

**N#C[C@H]1CCC[C@H]([N+](=O)[O-])O1**

{"conformer": "1", "shape": "C6-C7-N8-O9 67°; C2 on C3 equatorial; N8 on C7 axial", "energy_above_the_lowest_kj_per_mol": 0.0}
{"conformer": "2", "shape": "C6-C7-N8-O9 -99°; C2 on C3 axial; N8 on C7 equatorial", "energy_above_the_lowest_kj_per_mol": 8.3}
{"conformer": "3", "shape": "C6-C7-N8-O9 -109°", "energy_above_the_lowest_kj_per_mol": 13.0}
{"conformer": "4", "shape": "C6-C7-N8-O9 -96°", "energy_above_the_lowest_kj_per_mol": 16.1}
{"conformer": "5", "shape": "C6-C7-N8-O9 -100°", "energy_above_the_lowest_kj_per_mol": 31.7}

**C[Si](C)(CCC[C@H](C=O)[C@H]1CC[C@H]2CCN[C@@H]2C1)c1c[nH]cn1**

{"conformer": "1", "shape": "C1-Si2-C4-C5 -176°; Si2-C4-C5-C6 -178°; C4-C5-C6-C7 61°; C5-C6-C7-C8 -173°; C6-C7-C8-O9 117°; C7 on C10 axial; C14 on C13 equatorial; N16 on C17 equatorial; hydrogen bond N16-H···N23 2.27 Å", "energy_above_the_lowest_kj_per_mol": 0.0}
{"conformer": "2", "shape": "C1-Si2-C4-C5 -173°; Si2-C4-C5-C6 -173°; C4-C5-C6-C7 177°; C5-C6-C7-C8 68°; C6-C7-C8-O9 -118°; C7 on C10 axial; C14 on C13 equatorial; N16 on C17 equatorial", "energy_above_the_lowest_kj_per_mol": 7.6}
{"conformer": "3", "shape": "C1-Si2-C4-C5 111°; Si2-C4-C5-C6 -164°; C4-C5-C6-C7 68°; C5-C6-C7-C8 -147°; C6-C7-C8-O9 119°; C7 on C10 axial; C14 on C13 equatorial; N16 on C17 equatorial", "energy_above_the_lowest_kj_per_mol": 11.5}
{"conformer": "4", "shape": "C1-Si2-C4-C5 -143°; Si2-C4-C5-C6 -64°; C4-C5-C6-C7 170°; C5-C6-C7-C8 -63°; C6-C7-C8-O9 134°; C7 on C10 axial; C14 on C13 equatorial; N16 on C17 equatorial", "energy_above_the_lowest_kj_per_mol": 13.1}
{"conformer": "5", "shape": "C1-Si2-C4-C5 -53°; Si2-C4-C5-C6 -165°; C4-C5-C6-C7 59°; C5-C6-C7-C8 179°; C6-C7-C8-O9 -126°", "energy_above_the_lowest_kj_per_mol": 16.6}